Tautomers (calculated, gas phase, 298.15 K, from a machine-learned potential, ±1.7 kJ/mol):

tautomer A	tautomer B	ΔH (A to B) (kJ/mol)	ΔG (A to B) (kJ/mol)	B at equilibrium (%)
CC(=O)NC=CCC#N	C=C(O)NC=CCC#N	103	102	<1
CC(=O)NC=CCC#N	CC(O)=NC=CCC#N	47	47	<1
CC(=O)NC=CCC#N	CC(=O)N=CCCC#N	25	26	<1
CC(=O)NC=CCC#N	C=C(O)N=CCCC#N	85	88	<1